Geometry and vibrations (computed, gas phase, Å, at the energy minimum):

C=CNC(=O)NCC(C)=O, C6H10N2O2:

Frequencies (harmonic, cm-1): 29, 42, 67, 91, 105, 148, 178, 217, 283, 333, 399, 425, 464, 513, 543, 616, 694, 759, 773, 845, 862, 867, 956, 974, 1018, 1086, 1103, 1161, 1203, 1246, 1263, 1268, 1315, 1369, 1405, 1431, 1473, 1486, 1492, 1518, 1561, 1708, 1762, 1779, 3031, 3050, 3061, 3120, 3159, 3169, 3226, 3266, 3581, 3643
Zero-point energy: 425 kJ/mol
Entropy at 298.15 K (vibrations below 60 cm^-1 counted as 60): 448.2 J/(mol K)
Rotational constants (GHz): 4.252, 0.517, 0.466

20
C6H10N2O2
H -3.477 -0.641 0.546
H -5.361 0.426 -0.611
N -2.002 0.493 -0.346
H 4.181 -0.146 1.243
O 2.544 0.684 -1.187
C -4.351 0.746 -0.804
C 3.920 -0.594 0.284
H 0.439 0.841 -0.773
C -3.339 0.158 -0.167
H -4.197 1.541 -1.520
C -0.996 -0.132 0.359
H -1.775 1.272 -0.938
H 3.822 -1.667 0.443
H 4.706 -0.392 -0.437
N 0.256 0.347 0.088
H 1.578 -0.104 1.658
O -1.203 -1.018 1.168
C 1.393 -0.357 0.611
C 2.622 -0.017 -0.201
H 1.240 -1.439 0.583

C=CNC(=O)NCCl, C4H7ClN2O:

Frequencies (harmonic, cm-1): 46, 65, 114, 145, 174, 305, 352, 402, 423, 514, 549, 689, 694, 731, 772, 853, 916, 990, 1013, 1068, 1163, 1211, 1268, 1278, 1316, 1340, 1428, 1480, 1525, 1562, 1711, 1790, 3131, 3162, 3210, 3232, 3269, 3616, 3643
Zero-point energy: 306 kJ/mol
Entropy at 298.15 K (vibrations below 60 cm^-1 counted as 60): 395.5 J/(mol K)
Rotational constants (GHz): 4.819, 0.690, 0.680

15
C4H7ClN2O
H -0.190 1.431 0.519
H -1.418 -2.160 -1.590
C 1.328 0.428 1.504
H 2.583 1.268 2.947
H -1.402 0.742 -1.179
C -0.169 -0.525 -0.135
C 1.769 1.432 2.261
N -1.255 -0.226 -0.949
H 1.745 -0.566 1.537
C -1.613 -1.160 -1.951
Cl -0.649 -0.965 -3.470
H -2.648 -1.031 -2.245
H 1.335 2.421 2.212
O 0.300 -1.638 -0.051
N 0.284 0.548 0.590

C=CNC(=O)NN, C3H7N3O:

Frequencies (harmonic, cm-1): 103, 138, 166, 186, 300, 350, 427, 531, 593, 624, 670, 698, 769, 849, 917, 944, 1020, 1065, 1171, 1252, 1294, 1317, 1327, 1444, 1463, 1556, 1695, 1708, 1782, 3161, 3224, 3265, 3493, 3590, 3596, 3621
Zero-point energy: 301 kJ/mol
Entropy at 298.15 K (vibrations below 60 cm^-1 counted as 60): 356.1 J/(mol K)
Rotational constants (GHz): 4.874, 1.730, 1.289

14
C3H7N3O
N -0.118 -0.046 0.346
H -0.849 0.387 -0.193
H -1.662 -0.912 3.213
H 0.514 -0.977 2.079
O 2.092 -0.633 0.281
H 2.022 0.219 -1.983
N 0.031 0.817 -2.164
H 0.125 1.735 -2.573
N 1.207 0.505 -1.464
C 1.118 -0.116 -0.229
C -0.363 -0.547 1.619
H -0.144 0.144 -2.899
H -2.420 -0.071 1.747
C -1.551 -0.505 2.221

C=CNC(=O)NOc1ccccc1, C9H10N2O2:

Frequencies (harmonic, cm-1): 22, 30, 75, 110, 149, 155, 220, 277, 322, 358, 417, 435, 508, 538, 549, 582, 620, 670, 697, 702, 718, 766, 805, 823, 841, 862, 915, 922, 984, 1002, 1014, 1016, 1042, 1066, 1094, 1104, 1171, 1180, 1233, 1240, 1286, 1319, 1330, 1348, 1429, 1442, 1492, 1524, 1559, 1645, 1650, 1711, 1787, 3162, 3188, 3196, 3206, 3215, 3228, 3237, 3268, 3561, 3639
Zero-point energy: 476 kJ/mol
Entropy at 298.15 K (vibrations below 60 cm^-1 counted as 60): 453.3 J/(mol K)
Rotational constants (GHz): 1.505, 0.421, 0.381

23
C9H10N2O2
C -0.158 -1.589 -1.822
H 0.714 -0.697 2.774
H 1.693 -2.044 -1.219
H 2.171 3.154 0.047
C -3.704 -0.938 -1.352
C 1.135 0.046 0.813
O 0.777 -1.199 0.314
C -2.540 -1.291 -1.897
O -0.056 -2.092 -2.920
C 1.341 1.369 2.799
H 1.263 1.461 3.873
C 1.852 2.317 0.652
H -1.278 -0.842 -0.296
H -3.768 -0.530 -0.353
C 1.755 2.454 2.030
N -1.315 -1.172 -1.245
H 1.998 3.394 2.503
C 1.542 1.111 0.027
N 1.001 -1.321 -1.071
H -4.615 -1.055 -1.915
H 1.616 1.000 -1.043
H -2.453 -1.697 -2.893
C 1.030 0.159 2.195

C=CNC(=O)Nc1ccc(C(F)(F)F)cc1, C10H9F3N2O:

Frequencies (harmonic, cm-1): 6, 26, 26, 82, 82, 118, 135, 167, 212, 238, 272, 312, 358, 400, 410, 418, 421, 458, 492, 515, 584, 600, 641, 655, 692, 745, 761, 770, 798, 831, 852, 859, 869, 957, 965, 998, 1013, 1032, 1083, 1099, 1140, 1173, 1189, 1204, 1206, 1249, 1290, 1316, 1343, 1349, 1360, 1423, 1444, 1532, 1560, 1578, 1646, 1669, 1710, 1781, 3160, 3170, 3208, 3212, 3230, 3262, 3267, 3634, 3645
Zero-point energy: 478 kJ/mol
Entropy at 298.15 K (vibrations below 60 cm^-1 counted as 60): 514.6 J/(mol K)
Rotational constants (GHz): 2.161, 0.175, 0.166

25
C10H9F3N2O
C 0.861 -3.261 4.460
C 0.351 -2.241 3.770
F -1.203 4.071 -3.173
C 0.366 0.864 -2.792
H 1.255 -2.618 1.952
N 0.474 -0.853 0.443
H -1.745 2.872 -1.074
F 0.120 3.022 -4.515
C 0.073 -0.925 1.760
H 1.117 -1.552 0.118
H -0.329 -1.520 4.198
H 1.541 -3.975 4.016
F -1.936 2.420 -4.338
C -0.879 2.860 -3.637
C 0.107 0.101 -0.513
O -0.689 -0.145 2.291
H -1.202 1.269 0.721
H 0.811 0.751 -3.770
H 1.356 -0.849 -1.985
N 0.633 -1.992 2.429
H 0.595 -3.389 5.496
C -0.770 1.157 -0.257
C 0.670 -0.035 -1.786
C -1.069 2.053 -1.275
C -0.508 1.915 -2.538